**Acidities of COC(CC(C)=O)(OC)c1ccc(C)cc1 (calculated, isolated molecules, 298.15 K, from a machine-learned potential, ±3 kJ/mol)**

ion formed	atom	deprotonation enthalpy (kJ/mol)
COC([CH-]C(C)=O)(OC)c1ccc(C)cc1	C	1500.4
[CH2-]C(=O)CC(OC)(OC)c1ccc(C)cc1	C	1521.6